**Geometry and vibrations of CC(=O)OC/C(=N\O)C1CCC1, C8H13NO3 (computed, gas phase, Å, at the energy minimum)**

Harmonic vibrations (cm^-1): 30, 55, 61, 75, 85, 122, 161, 220, 231, 303, 311, 365, 411, 441, 495, 553, 565, 610, 649, 689, 756, 786, 862, 891, 923, 944, 961, 978, 1003, 1029, 1047, 1062, 1072, 1103, 1138, 1207, 1233, 1248, 1259, 1260, 1274, 1283, 1285, 1310, 1364, 1392, 1410, 1427, 1470, 1480, 1481, 1488, 1493, 1518, 1701, 1807, 3057, 3065, 3067, 3072, 3083, 3088, 3121, 3134, 3140, 3144, 3146, 3182, 3853
Zero-point energy: 547 kJ/mol
Entropy at 298.15 K (vibrations below 60 cm^-1 counted as 60): 475.0 J/(mol K)
Rotational constants (GHz): 1.087, 0.783, 0.518

25
CC(=O)OC/C(=N\O)C1CCC1
O -1.7942 0.6522 0.4254
O -0.5841 2.5158 0.0597
H -0.7006 1.3368 2.0496
O 0.6279 -0.1790 3.4546
C 0.9821 -0.0960 -1.1701
C -2.3599 1.9313 -1.4561
H 1.6208 0.6752 -0.7431
C 1.6287 -1.9471 -0.2838
H 0.2748 0.3663 -1.8550
H -2.1345 1.1452 -2.1752
H 1.2527 -1.8557 -2.4400
C -1.4722 1.7708 -0.2597
H -3.4024 1.8260 -1.1670
H -0.5007 -1.4899 -0.4092
H 2.8096 -1.1148 -2.0269
C -1.0177 0.3998 1.5993
H 2.4438 -1.6769 0.3830
N 1.0103 -0.7690 2.2317
C 0.1805 -0.4633 1.3095
C 1.7982 -1.3033 -1.6764
C 0.4185 -1.0207 -0.0531
H 1.4569 -3.0189 -0.2249
H -1.6804 -0.1156 2.2908
H 1.3255 -0.4702 4.0444
H -2.1835 2.9009 -1.9074